Computed isomers (isolated molecules, 298.15 K)

C7H9NO3 (±0.2 kcal/mol)

isomer: relative enthalpy (kcal/mol)
OC/C(Cc1ccco1)=N\O: 0.0
OC/C(Cc1ccco1)=N/O: 0.2

C10H9ClO4 (±0.7 kcal/mol)

O=C(O)C[C@@H](C(=O)O)c1ccc(Cl)cc1: 0.0
O=C(O)C(Cc1ccc(Cl)cc1)C(=O)O: 3.0
CC(=O)OCOC(=O)c1cccc(Cl)c1: 15.5
COC(=O)c1cccc(C(=O)OCCl)c1: 19.2
CC(=O)Oc1cccc(C(=O)OCCl)c1: 19.6
COC(=O)COC(=O)c1cccc(Cl)c1: 21.7
O=C(CCl)OC(=O)COc1ccccc1: 36.6
CC(=O)OOC(=O)Cc1ccc(Cl)cc1: 71.4

C9H19NSi (±0.2 kcal/mol)

C[Si](C)(C)/C=N/CC1CCC1: 0.0
C[Si](C)(C)/C=N\CC1CCC1: 3.2